# Calculated geometry (isolated molecules, Å, at the energy minimum)

23
C6H13NO3
H -3.419 -0.288 -2.824
O -1.851 -0.634 -1.514
H -3.499 -1.758 -1.828
C 1.686 -0.054 0.724
H 0.447 1.708 -1.075
N -0.271 1.218 1.318
H 3.103 -1.190 3.417
C -1.400 0.700 -1.464
H -3.825 -0.172 -1.096
H 3.661 -1.414 1.744
H 3.625 0.214 2.461
O 1.774 -0.602 2.016
H 2.133 -0.729 -0.015
C 3.115 -0.752 2.424
C -3.221 -0.708 -1.833
C 0.046 0.693 -1.018
C 0.227 0.157 0.399
H 0.622 0.070 -1.704
O -1.314 0.944 1.859
H -1.485 1.165 -2.453
H 2.216 0.906 0.677
H -0.352 -0.753 0.556
H -2.021 1.280 -0.770
SMILES: COCC[C@@H](COC)N=O

16
C4H8FNO2
H 0.811 1.495 -0.916
H -0.180 -1.714 0.727
H -2.040 0.928 -1.638
H -0.551 1.264 0.194
H 1.931 -0.512 -0.001
C 1.154 -0.011 0.574
C 0.429 -1.077 1.371
C -1.215 0.439 -2.163
H -0.691 1.186 -2.767
H -1.612 -0.333 -2.815
O -0.360 -0.658 3.448
F 1.321 -1.843 2.056
O -0.335 -0.186 -1.256
H 1.636 0.682 1.266
N -0.533 -0.406 2.284
C 0.236 0.745 -0.363
SMILES: COCC[C@@H](F)N=O